Geometry (calculated, isolated molecules, Å, at the energy minimum)

17
C3H7BClNO4
N -1.049 -0.422 0.406
Cl -1.507 1.370 2.431
O 2.497 -0.200 -0.278
C -1.318 -0.351 1.783
C 1.422 -0.558 0.153
H 0.334 1.175 0.466
H -1.841 -0.150 -0.157
H -1.231 1.092 -3.000
B 0.038 0.667 -1.600
H -2.259 -0.834 2.016
O -1.223 0.794 -2.088
H 1.932 0.757 -1.881
O 1.114 0.940 -2.364
O 1.281 -1.675 0.874
H -0.508 -0.766 2.369
C 0.155 0.225 -0.067
H 2.164 -2.064 0.936

Structure: O=C(O)[C@H](NCCl)B(O)O